## Proton affinities (calculated, isolated molecules, 298.15 K, ±2 kJ/mol)

### C=C(C)C=CC(C)=O

ion formed: atom, proton affinity (kJ/mol)
C=C(C)C=CC(C)=[OH+]: O, 874

### O=C1CCC(CO)CC1F

OCC1CCC(=[OH+])C(F)C1: O, 840
O=C1CCC(C[OH2+])CC1F: O, 809

### Cc1nsc(C(=O)Nc2cc(S(N)(=O)=O)ccc2O)n1

Cc1nsc(C(=O)Nc2cc(S(N)(=O)=O)ccc2O)[nH+]1: N, 869
Cc1nsc(C(=[OH+])Nc2cc(S(N)(=O)=O)ccc2O)n1: O, 864
Cc1nc(C(=O)Nc2cc(S(N)(=O)=O)ccc2O)s[nH+]1: N, 862
Cc1nsc(C(=O)Nc2cc(S(N)(=O)=[OH+])ccc2O)n1: O, 831

### CC#CC1COC1=O

CC#CC1COC1=[OH+]: O, 799

### CS(=O)(=O)C1CCCC(S(C)(=O)=O)O1

CS(=O)(=O)C1CCCC(S(C)(=O)=[OH+])O1: O, 849
CS(=O)(=O)C1CCCC(S(C)(=O)=O)[OH+]1: O, 782

### C=CC(=C)COC=Cc1ccc(OC)cc1

C=CC(=C)C[OH+]C=Cc1ccc(OC)cc1: O, 825
C=CC(=C)COC=Cc1ccc([OH+]C)cc1: O, 800

### CCCNC(=O)NCC(N)=O

CCCNC(=[OH+])NCC(N)=O: O, 952